Calculated dissociation curves (isolated molecules, molecules kept rigid in the shapes that they have in contact, zero with the same shapes far apart, ±0.4 kJ/mol)

**ammonia, N and hydrogen chloride, Cl, N···H**

distance (Å),energy (kJ/mol)
1.40,-15.0
1.60,-33.4
1.80,-37.4
2.00,-35.2
2.20,-30.7
2.50,-23.4
2.80,-17.3
3.30,-10.5
3.80,-6.6
4.80,-2.9
5.80,-1.4
7.80,-0.5

**CC#C[SiH2]OC and methane, C, C···C**

distance (Å),energy (kJ/mol)
3.31,-3.1
3.51,-5.6
3.71,-6.1
3.91,-5.8
4.11,-5.1
4.41,-4.0
4.71,-3.0
5.21,-1.9
5.71,-1.1
6.71,-0.5
7.71,-0.2
9.71,-0.1

**hydrogen sulfide, S and fluoromethane, CF, S···C**

distance (Å),energy (kJ/mol)
3.44,-3.3
3.64,-8.4
3.84,-9.5
4.04,-8.9
4.24,-7.7
4.54,-5.9
4.84,-4.4
5.34,-2.7
5.84,-1.8
6.84,-0.8
7.84,-0.4
9.84,-0.2

**C=C[C@@H]([SiH3])C=O and 2-pyridone, O=c1cccc[nH]1, Si···O**

distance (Å),energy (kJ/mol)
2.59,-37.7
2.79,-53.8
2.99,-57.9
3.19,-55.4
3.39,-49.8
3.69,-39.9
3.99,-31.0
4.49,-20.0
4.99,-13.2
5.99,-6.3
6.99,-3.4
8.99,-1.4

**CO[SiH3] and pyrrole, c1cc[nH]c1, O···H**

distance (Å),energy (kJ/mol)
1.54,-6.1
1.74,-21.5
1.94,-24.8
2.14,-23.2
2.34,-20.0
2.64,-15.0
2.94,-11.0
3.44,-6.7
3.94,-4.2
4.94,-1.9
5.94,-1.0
7.94,-0.4

**O=C1C[C@@H]1Br and c1cnc[nH]1, C···N**

distance (Å),energy (kJ/mol)
2.75,-12.9
2.95,-26.0
3.15,-28.9
3.35,-27.4
3.55,-24.2
3.85,-19.1
4.15,-14.8
4.65,-9.7
5.15,-6.6
6.15,-3.4
7.15,-2.0
9.15,-0.9